# Calculated conformers of C[S@](=O)[C@H](O)[C@@H](O)CC=O (gas phase, atoms numbered as in the SMILES, hydrogens last, ±0.1 kcal/mol)

conformer: shape, relative energy (kcal/mol)
- 1: C1-S2-C4-O5 -160°; S2-C4-O5-H15 -86°; S2-C4-C6-O7 75°; C4-C6-O7-H17 -68°; C4-C6-C8-C9 72°; hydrogen bond O5-H···O7 2.08 Å; hydrogen bond O7-H···O3 1.91 Å, 0.00
- 2: C1-S2-C4-O5 -66°; S2-C4-O5-H15 -84°; S2-C4-C6-O7 76°; C4-C6-O7-H17 -178°; C4-C6-C8-C9 -174°; hydrogen bond O5-H···O7 2.06 Å; hydrogen bond O7-H···O10 2.04 Å, 1.70
- 3: C1-S2-C4-O5 -62°; S2-C4-O5-H15 -147°; S2-C4-C6-O7 162°; C4-C6-O7-H17 -172°; C4-C6-C8-C9 -179°; hydrogen bond O5-H···O7 2.00 Å; hydrogen bond O7-H···O10 2.10 Å, 2.21
- 4: C1-S2-C4-O5 -161°; S2-C4-O5-H15 -86°; S2-C4-C6-O7 73°; C4-C6-O7-H17 -66°; C4-C6-C8-C9 180°; hydrogen bond O5-H···O7 2.11 Å; hydrogen bond O7-H···O3 1.89 Å, 2.85
- 5: C1-S2-C4-O5 62°; S2-C4-O5-H15 40°; S2-C4-C6-O7 59°; C4-C6-O7-H17 -178°; C4-C6-C8-C9 178°; hydrogen bond O5-H···O3 2.10 Å; hydrogen bond O7-H···O10 2.06 Å, 3.24